# Conformers (computed, gas phase, atoms numbered as in the SMILES, hydrogens last, machine-learned potential, ±0.1 kcal/mol)

## C=C(C)[C@@H](O)CC

{"conformer": "1", "shape": "C1-C2-C4-O5 116°; C2-C4-O5-H14 -56°; C2-C4-C6-C7 60°", "delta_e_kcal_per_mol": 0.00}
{"conformer": "2", "shape": "C1-C2-C4-O5 117°; C2-C4-O5-H14 -59°; C2-C4-C6-C7 174°", "delta_e_kcal_per_mol": 0.27}
{"conformer": "3", "shape": "C1-C2-C4-O5 0°; C2-C4-O5-H14 63°; C2-C4-C6-C7 -60°", "delta_e_kcal_per_mol": 1.33}
{"conformer": "4", "shape": "C1-C2-C4-O5 -117°; C2-C4-O5-H14 60°; C2-C4-C6-C7 175°", "delta_e_kcal_per_mol": 1.52}
{"conformer": "5", "shape": "C1-C2-C4-O5 -1°; C2-C4-O5-H14 64°; C2-C4-C6-C7 176°", "delta_e_kcal_per_mol": 1.53}

## c1cnc2ncnc(C[C@@H]3CNC[C@@H]4CCCS[C@H]43)c2c1

{"conformer": "1", "shape": "N7-C8-C9-C10 101°; C8-C9-C10-C11 -69°", "delta_e_kcal_per_mol": 0.00}
{"conformer": "2", "shape": "N7-C8-C9-C10 102°; C8-C9-C10-C11 -68°", "delta_e_kcal_per_mol": 0.73}
{"conformer": "3", "shape": "N7-C8-C9-C10 -12°; C8-C9-C10-C11 -70°", "delta_e_kcal_per_mol": 2.34}

## c1cnc2ncnc(C[C@@H]3CNC[C@H]4CCCS[C@@H]43)c2c1

{"conformer": "1", "shape": "N7-C8-C9-C10 98°; C8-C9-C10-C11 -72°", "delta_e_kcal_per_mol": 0.00}
{"conformer": "2", "shape": "N7-C8-C9-C10 100°; C8-C9-C10-C11 -72°", "delta_e_kcal_per_mol": 1.44}
{"conformer": "3", "shape": "N7-C8-C9-C10 102°; C8-C9-C10-C11 -57°", "delta_e_kcal_per_mol": 1.98}
{"conformer": "4", "shape": "N7-C8-C9-C10 27°; C8-C9-C10-C11 -175°", "delta_e_kcal_per_mol": 2.40}
{"conformer": "5", "shape": "N7-C8-C9-C10 24°; C8-C9-C10-C11 -174°", "delta_e_kcal_per_mol": 2.61}

## c1cnc2ncnc(C[C@@H]3CNC[C@H]4CCCS[C@H]43)c2c1

{"conformer": "1", "shape": "N7-C8-C9-C10 43°; C8-C9-C10-C11 -154°; C9 on C10 equatorial; C15 on C14 axial; S18 on C19 equatorial; C13 on C14 equatorial; C10 on C19 axial", "delta_e_kcal_per_mol": 0.00}
{"conformer": "2", "shape": "N7-C8-C9-C10 45°; C8-C9-C10-C11 -153°; C9 on C10 equatorial; C15 on C14 axial; S18 on C19 equatorial; C13 on C14 equatorial; C10 on C19 axial", "delta_e_kcal_per_mol": 0.01}
{"conformer": "3", "shape": "N7-C8-C9-C10 -115°; C8-C9-C10-C11 -176°; C9 on C10 equatorial; C15 on C14 axial; S18 on C19 equatorial; C13 on C14 equatorial; C10 on C19 axial", "delta_e_kcal_per_mol": 2.14}
{"conformer": "4", "shape": "N7-C8-C9-C10 101°; C8-C9-C10-C11 -69°", "delta_e_kcal_per_mol": 4.22}
{"conformer": "5", "shape": "N7-C8-C9-C10 98°; C8-C9-C10-C11 -74°", "delta_e_kcal_per_mol": 4.92}

## CCO[C@@H]1CCC[C@@H](NC(=O)[C@H]2CCC[C@H]3CS[C@H](O)C[C@H]32)C1

{"conformer": "1", "shape": "C1-C2-O3-C4 170°; C2-O3-C4-C5 -172°; C7-C8-N9-C10 -91°; C8-N9-C10-O11 -6°; N9-C10-C12-C13 154°", "delta_e_kcal_per_mol": 0.00}
{"conformer": "2", "shape": "C1-C2-O3-C4 175°; C2-O3-C4-C5 -165°; C7-C8-N9-C10 65°; C8-N9-C10-O11 -4°; N9-C10-C12-C13 156°", "delta_e_kcal_per_mol": 0.86}
{"conformer": "3", "shape": "C1-C2-O3-C4 172°; C2-O3-C4-C5 -174°; C7-C8-N9-C10 -164°; C8-N9-C10-O11 3°; N9-C10-C12-C13 106°", "delta_e_kcal_per_mol": 3.80}
{"conformer": "4", "shape": "C1-C2-O3-C4 -66°; C2-O3-C4-C5 -59°; C7-C8-N9-C10 -79°; C8-N9-C10-O11 -6°; N9-C10-C12-C13 -161°; hydrogen bond N9-H···O20 2.24 Å", "delta_e_kcal_per_mol": 4.29}
{"conformer": "5", "shape": "C1-C2-O3-C4 -179°; C2-O3-C4-C5 73°; C7-C8-N9-C10 68°; C8-N9-C10-O11 -9°; N9-C10-C12-C13 -163°; hydrogen bond N9-H···O20 2.27 Å", "delta_e_kcal_per_mol": 6.13}

## CCO[C@@H]1CCC[C@H](NC(=O)[C@@H]2CCC[C@@H]3CS[C@@H](O)C[C@H]32)C1

{"conformer": "1", "shape": "C1-C2-O3-C4 -171°; C2-O3-C4-C5 -67°; C7-C8-N9-C10 75°; C8-N9-C10-O11 4°; N9-C10-C12-C13 -123°; hydrogen bond N9-H···O3 2.03 Å", "delta_e_kcal_per_mol": 0.00}
{"conformer": "2", "shape": "C1-C2-O3-C4 -179°; C2-O3-C4-C5 -159°; C7-C8-N9-C10 162°; C8-N9-C10-O11 -5°; N9-C10-C12-C13 -108°", "delta_e_kcal_per_mol": 7.09}
{"conformer": "3", "shape": "C1-C2-O3-C4 174°; C2-O3-C4-C5 -164°; C7-C8-N9-C10 159°; C8-N9-C10-O11 -1°; N9-C10-C12-C13 -122°", "delta_e_kcal_per_mol": 7.41}
{"conformer": "4", "shape": "C1-C2-O3-C4 177°; C2-O3-C4-C5 -160°; C7-C8-N9-C10 94°; C8-N9-C10-O11 0°; N9-C10-C12-C13 -90°", "delta_e_kcal_per_mol": 7.96}
{"conformer": "5", "shape": "C1-C2-O3-C4 175°; C2-O3-C4-C5 -172°; C7-C8-N9-C10 160°; C8-N9-C10-O11 -2°; N9-C10-C12-C13 -112°", "delta_e_kcal_per_mol": 8.39}